Computed vibrations (gas phase, harmonic)

CC(C)CC(N)=O, C5H11NO

Vibrational wavenumbers, cm⁻¹: 28, 88, 170, 188, 232, 259, 324, 361, 418, 442, 529, 618, 679, 848, 870, 912, 936, 982, 991, 1077, 1139, 1165, 1207, 1257, 1284, 1356, 1378, 1408, 1419, 1426, 1471, 1494, 1502, 1512, 1518, 1627, 1767, 3024, 3025, 3028, 3060, 3077, 3096, 3104, 3112, 3118, 3609, 3752
Zero-point energy: 99.9 kcal/mol
Entropy at 298.15 K (vibrations below 60 cm^-1 counted as 60): 379.3 J/(mol K)
Rotational constants (GHz): 4.778, 1.514, 1.460

CP(C)c1c(CO)cccc1CNc1ccncc1, C15H19N2OP

Vibrational wavenumbers, cm⁻¹: 22, 36, 38, 64, 84, 114, 119, 145, 157, 159, 182, 197, 217, 233, 250, 290, 300, 319, 336, 385, 396, 433, 462, 463, 507, 516, 540, 546, 562, 644, 671, 678, 692, 732, 746, 751, 784, 819, 824, 828, 842, 886, 893, 914, 924, 953, 963, 968, 971, 999, 1001, 1003, 1019, 1071, 1077, 1082, 1107, 1134, 1145, 1187, 1204, 1238, 1242, 1258, 1265, 1277, 1316, 1323, 1334, 1338, 1367, 1385, 1393, 1428, 1445, 1464, 1466, 1470, 1475, 1477, 1491, 1501, 1505, 1539, 1547, 1616, 1621, 1633, 1650, 3025, 3031, 3038, 3039, 3089, 3104, 3118, 3124, 3133, 3144, 3167, 3168, 3172, 3179, 3187, 3202, 3209, 3615, 3729
Zero-point energy: 197.5 kcal/mol
Entropy at 298.15 K (vibrations below 60 cm^-1 counted as 60): 588.4 J/(mol K)
Rotational constants (GHz): 0.645, 0.186, 0.167

N#C[C@H](CCO)B(O)O, C4H8BNO3

Vibrational wavenumbers, cm⁻¹: 64, 102, 108, 126, 163, 225, 264, 315, 363, 414, 474, 496, 550, 566, 606, 654, 764, 878, 899, 963, 1024, 1038, 1059, 1098, 1109, 1165, 1224, 1254, 1304, 1318, 1372, 1391, 1452, 1457, 1490, 1531, 2277, 3025, 3052, 3062, 3072, 3118, 3845, 3865, 3866
Zero-point energy: 83.6 kcal/mol
Entropy at 298.15 K (vibrations below 60 cm^-1 counted as 60): 407.9 J/(mol K)
Rotational constants (GHz): 1.766, 1.587, 1.154

CC(=O)NC/C=N\CN(C)C, C7H15N3O

Vibrational wavenumbers, cm⁻¹: 20, 64, 75, 81, 88, 132, 180, 229, 240, 256, 267, 341, 400, 407, 412, 466, 537, 592, 622, 685, 757, 845, 904, 912, 998, 1008, 1028, 1052, 1061, 1066, 1073, 1102, 1126, 1158, 1202, 1230, 1253, 1302, 1312, 1316, 1372, 1403, 1409, 1415, 1442, 1471, 1482, 1493, 1497, 1501, 1509, 1517, 1522, 1536, 1594, 1701, 1742, 2965, 2969, 2976, 3006, 3036, 3055, 3079, 3096, 3111, 3125, 3126, 3141, 3145, 3154, 3428
Zero-point energy: 142.7 kcal/mol
Entropy at 298.15 K (vibrations below 60 cm^-1 counted as 60): 471.7 J/(mol K)
Rotational constants (GHz): 1.543, 0.713, 0.547

O=C(C[N+](=O)[O-])O/N=C\c1ccncc1, C8H7N3O4

Vibrational wavenumbers, cm⁻¹: 20, 25, 51, 84, 99, 127, 164, 193, 251, 267, 381, 408, 426, 449, 519, 565, 597, 599, 618, 675, 734, 750, 776, 828, 840, 888, 940, 944, 949, 974, 988, 1008, 1010, 1010, 1098, 1119, 1205, 1217, 1248, 1264, 1294, 1348, 1362, 1385, 1409, 1443, 1458, 1528, 1599, 1625, 1640, 1688, 1846, 3122, 3167, 3179, 3184, 3196, 3196, 3265
Zero-point energy: 97.6 kcal/mol
Entropy at 298.15 K (vibrations below 60 cm^-1 counted as 60): 480.7 J/(mol K)
Rotational constants (GHz): 1.402, 0.299, 0.266

CN(C)COC(=O)NCC(F)(F)F, C6H11F3N2O2

Vibrational wavenumbers, cm⁻¹: 27, 33, 54, 60, 77, 112, 212, 215, 237, 245, 263, 298, 338, 375, 400, 464, 473, 492, 536, 561, 637, 676, 703, 788, 848, 856, 875, 933, 1023, 1069, 1079, 1104, 1126, 1182, 1194, 1200, 1214, 1248, 1268, 1314, 1340, 1360, 1384, 1410, 1437, 1448, 1469, 1474, 1486, 1500, 1508, 1514, 1531, 1565, 1790, 2979, 2988, 3084, 3086, 3088, 3104, 3127, 3145, 3157, 3175, 3660
Zero-point energy: 118.1 kcal/mol
Entropy at 298.15 K (vibrations below 60 cm^-1 counted as 60): 495.4 J/(mol K)
Rotational constants (GHz): 2.204, 0.310, 0.301